Bond dissociation enthalpy by substituent (calculated, isolated molecules, 298.15 K, from a machine-learned potential, ±1.7 kJ/mol)

substituent: molecule | product | bond dissociation enthalpy (kJ/mol)
- methylthio: CSC1C=C1 | CS[C]1C=C1 + [H] | 400.0
- chloromethyl: ClCC1C=C1 | ClC[C]1C=C1 + [H] | 408.6
- 2-furyl: C1=CC1c1ccco1 | C1=C[C]1c1ccco1 + [H] | 389.9
- silyl: [SiH3]C1C=C1 | [SiH3][C]1C=C1 + [H] | 382.0
- propargyl: C#CCC1C=C1 | C#CC[C]1C=C1 + [H] | 419.7
- H: C1=CC1 | [CH]1C=C1 + [H] | 418.9
- propynyl: CC#CC1C=C1 | CC#C[C]1C=C1 + [H] | 395.1
- trimethylsilyl: C[Si](C)(C)C1C=C1 | C[Si](C)(C)[C]1C=C1 + [H] | 382.0
- dimethylamino: CN(C)C1C=C1 | CN(C)[C]1C=C1 + [H] | 406.4
- 2-hydroxyethyl: OCCC1C=C1 | OCC[C]1C=C1 + [H] | 413.2
- cyclobutyl: C1=CC1C1CCC1 | C1=C[C]1C1CCC1 + [H] | 412.9
- ethyl: CCC1C=C1 | CC[C]1C=C1 + [H] | 414.5
- isopropenyl: C=C(C)C1C=C1 | C=C(C)[C]1C=C1 + [H] | 380.5
- 4-methoxyphenyl: COc1ccc(C2C=C2)cc1 | COc1ccc([C]2C=C2)cc1 + [H] | 394.5
- phenyl: C1=CC1c1ccccc1 | C1=C[C]1c1ccccc1 + [H] | 378.7
- fluoro: FC1C=C1 | F[C]1C=C1 + [H] | 439.6
- 4-(trifluoromethyl)phenyl: FC(F)(F)c1ccc(C2C=C2)cc1 | FC(F)(F)c1ccc([C]2C=C2)cc1 + [H] | 384.8
- hydroxy: OC1C=C1 | O[C]1C=C1 + [H] | 421.5
- methoxycarbonyl: COC(=O)C1C=C1 | COC(=O)[C]1C=C1 + [H] | 411.6
- trifluoromethyl: FC(F)(F)C1C=C1 | FC(F)(F)[C]1C=C1 + [H] | 427.4
- 4-aminophenyl: Nc1ccc(C2C=C2)cc1 | Nc1ccc([C]2C=C2)cc1 + [H] | 382.7
- cyano: N#CC1C=C1 | N#C[C]1C=C1 + [H] | 405.2
- amino: NC1C=C1 | N[C]1C=C1 + [H] | 406.6
- acetamido: CC(=O)NC1C=C1 | CC(=O)N[C]1C=C1 + [H] | 415.6
- dimethylphosphino: CP(C)C1C=C1 | CP(C)[C]1C=C1 + [H] | 390.9
- hydroxymethyl: OCC1C=C1 | OC[C]1C=C1 + [H] | 416.4
- ethynyl: C#CC1C=C1 | C#C[C]1C=C1 + [H] | 394.9
- nitro: O=[N+]([O-])C1C=C1 | O=[N+]([O-])[C]1C=C1 + [H] | 441.3
- methoxy: COC1C=C1 | CO[C]1C=C1 + [H] | 421.4
- aminomethyl: NCC1C=C1 | NC[C]1C=C1 + [H] | 415.1
- 4-fluorophenyl: Fc1ccc(C2C=C2)cc1 | Fc1ccc([C]2C=C2)cc1 + [H] | 381.7
- oxiranyl: C1=CC1C1CO1 | C1=C[C]1C1CO1 + [H] | 422.4
- carbamoyl: NC(=O)C1C=C1 | NC(=O)[C]1C=C1 + [H] | 414.9
- difluoromethyl: FC(F)C1C=C1 | FC(F)[C]1C=C1 + [H] | 424.9
- chloro: ClC1C=C1 | Cl[C]1C=C1 + [H] | 420.4
- 2-oxopropyl: CC(=O)CC1C=C1 | CC(=O)C[C]1C=C1 + [H] | 414.0
- benzyl: C1=CC1Cc1ccccc1 | C1=C[C]1Cc1ccccc1 + [H] | 413.4
- formyl: O=CC1C=C1 | O=C[C]1C=C1 + [H] | 388.0
- mercapto: SC1C=C1 | S[C]1C=C1 + [H] | 403.3
- carboxy: O=C(O)C1C=C1 | O=C(O)[C]1C=C1 + [H] | 412.4